## Heats of reaction (calculated, gas phase, 298.15 K, from a machine-learned potential, ±0.03 eV)

reaction	type	heat of reaction (eV)	Gibbs energy of reaction (eV)
CC(C)c1c[nH]c(C(F)(F)F)n1 + ClCl (chlorine) ⇌ CC(CCl)c1c[nH]c(C(F)(F)F)n1 + Cl (hydrogen chloride)	chlorination of a saturated carbon	-1.264	-1.231
CC(C)c1c[nH]c(C(F)(F)F)n1 + C (methane) ⇌ CC (ethane) + CCc1c[nH]c(C(F)(F)F)n1	exchange of groups with methane	0.186	0.134
CC(C)c1c[nH]c(C(F)(F)F)n1 + O[N+](=O)[O-] (nitric acid) ⇌ CC(C)c1nc(C(F)(F)F)[nH]c1[N+](=O)[O-] + O (water)	nitration of the aromatic ring with nitric acid	-1.157	-1.085
CC(C)c1c[nH]c(C(F)(F)F)n1 + ClCl (chlorine) ⇌ CC(C)c1nc(C(F)(F)F)[nH]c1Cl + Cl (hydrogen chloride)	chlorination of the aromatic ring	-1.122	-1.100
CC(C)c1c[nH]c(C(F)(F)F)n1 + ClCl (chlorine) ⇌ CC(C)(Cl)c1c[nH]c(C(F)(F)F)n1 + Cl (hydrogen chloride)	chlorination of a saturated carbon	-1.408	-1.358
c1n[nH]c2c1CCN2 + ClCl (chlorine) ⇌ Clc1n[nH]c2c1CCN2 + Cl (hydrogen chloride)	chlorination of the aromatic ring	-1.236	-1.220
c1n[nH]c2c1CCN2 + ClCl (chlorine) ⇌ ClC1CNc2[nH]ncc21 + Cl (hydrogen chloride)	chlorination of a saturated carbon	-1.331	-1.310
c1n[nH]c2c1CCN2 + ClCl (chlorine) ⇌ ClC1Cc2cn[nH]c2N1 + Cl (hydrogen chloride)	chlorination of a saturated carbon	-1.446	-1.421
c1n[nH]c2c1CCN2 + O[N+](=O)[O-] (nitric acid) ⇌ O=[N+]([O-])c1n[nH]c2c1CCN2 + O (water)	nitration of the aromatic ring with nitric acid	-1.223	-1.171
CC(=O)C1CCC(C)C1 + [H][H] (hydrogen) ⇌ CC1CCC(C(C)O)C1	hydrogenation of the C=O bond	-0.569	-0.166
CC(=O)C1CCC(C)C1 + NO (hydroxylamine) ⇌ CC(=NO)C1CCC(C)C1 + O (water)	oxime formation	-0.457	-0.381
CC(=O)C1CCC(C)C1 + ClCl (chlorine) ⇌ CC(=O)C1CCC(C)C1Cl + Cl (hydrogen chloride)	chlorination of a saturated carbon	-1.368	-1.338
CC(=O)C1CCC(C)C1 + O (water) ⇌ CC1CCC(C(C)(O)O)C1	hydration of the carbonyl group	-0.228	0.307
CC(=O)C1CCC(C)C1 + CN (methylamine) ⇌ CN=C(C)C1CCC(C)C1 + O (water)	imine formation with methylamine	0.026	0.086
CC(=O)C1CCC(C)C1 + C (methane) ⇌ CC1CCC(C)C1 + CC=O (acetaldehyde)	exchange of groups with methane	0.433	0.340
CC(=O)C1CCC(C)C1 + ClCl (chlorine) ⇌ CC(=O)C1CCC(C)(Cl)C1 + Cl (hydrogen chloride)	chlorination of a saturated carbon	-1.493	-1.450
CC(=O)C1CCC(C)C1 + C#N (hydrogen cyanide) ⇌ CC1CCC(C(C)(O)C#N)C1	addition of hydrogen cyanide to the carbonyl group	-0.506	0.011